Computed geometry (isolated molecules, Å, at the energy minimum):

20
C7H11NO
C 1.297 -0.880 2.020
H -0.034 0.522 2.812
H -0.796 -0.899 2.113
C -1.534 -0.361 -2.755
C 0.014 -0.180 1.978
C -0.224 -0.361 -0.533
H 3.309 -1.926 2.030
C -0.707 0.331 -1.771
N 0.821 1.614 0.415
C -0.186 0.588 0.659
H 0.778 -0.766 -0.700
H -0.889 -1.200 -0.318
H -1.154 1.088 0.722
C 2.371 -1.428 2.016
H -1.538 -0.031 -3.785
O -2.123 0.556 -1.827
H 1.746 1.206 0.497
H -1.790 -1.400 -2.588
H 0.761 2.346 1.111
H -0.122 1.182 -2.095
SMILES: C#CC[C@@H](N)C[C@H]1CO1

15
C5H5N3O2
C 0.619 -0.512 -0.860
H -2.262 -0.088 1.680
H -3.168 -1.548 1.329
C 1.623 0.454 -0.928
C -1.487 -1.276 0.222
N -2.390 -0.939 1.162
C -0.364 -0.279 0.074
N 1.641 1.528 -0.153
H 3.201 1.061 -1.701
H 0.603 -1.388 -1.489
H 0.645 2.520 1.347
O -1.533 -2.279 -0.465
N -0.376 0.801 0.876
O 2.616 0.301 -1.809
C 0.631 1.644 0.714
SMILES: NC(=O)c1cc(O)ncn1

14
C4H7BrOS
H -0.641 1.787 1.465
C -1.261 0.452 -0.172
Br -2.647 -0.274 0.993
H -0.098 -0.364 -1.782
O 0.598 0.194 1.181
S 2.301 -0.486 -0.801
C 0.786 -0.773 0.172
H 3.151 -0.664 0.216
H -1.783 1.062 -0.901
H -0.963 -1.602 -0.870
C -0.421 -0.665 -0.784
C -0.231 1.209 0.644
H 0.344 1.861 -0.024
H 0.865 -1.736 0.663
SMILES: S[C@@H]1C[C@@H](Br)CO1

14
C4H7BrOS
Br -2.733 -1.167 -0.399
C -1.209 0.014 -0.560
H 0.154 -1.647 -0.782
H -0.815 -0.301 1.538
H -1.550 0.854 -1.157
H -1.064 1.397 1.128
H -0.081 -0.728 -2.296
H 3.003 -0.150 1.188
S 1.782 -0.501 1.608
C -0.635 0.461 0.782
O 1.041 0.232 -0.888
H 1.252 1.602 0.580
C 0.872 0.591 0.472
C -0.016 -0.657 -1.215
SMILES: S[C@@H]1C[C@H](Br)CO1

19
C6H10N2O
C -1.313 0.354 1.881
H 1.004 -2.120 -0.393
C -0.461 -0.615 1.126
O 2.774 1.585 -1.489
H -2.124 -1.714 2.101
C 1.303 0.062 -0.422
H -0.341 1.345 -1.811
N -0.109 -0.255 -0.221
C 0.728 -1.218 -0.924
H -1.143 0.465 2.940
H 1.967 0.005 0.430
N 0.583 1.611 -2.105
H 0.291 -1.170 1.682
H 0.723 2.401 -2.705
C -1.898 -0.943 1.380
H -1.591 1.255 1.356
H 0.528 -1.327 -1.980
H -2.558 -0.890 0.528
C 1.637 1.169 -1.374
SMILES: NC(=O)[C@@H]1C[N@@]1C1CC1

19
C6H10N2O
N -2.212 -1.149 1.493
N 0.947 -0.407 -0.029
H 2.073 0.483 -2.207
H -0.148 -0.608 -2.405
C -1.159 -0.289 1.442
O -1.276 0.899 1.678
H 1.246 0.821 1.736
C 0.141 -0.939 1.084
C -0.139 0.428 -2.104
H -0.977 1.022 -2.438
C 1.210 1.091 -1.986
H -3.125 -0.761 1.647
H 1.292 2.136 -2.240
C 1.390 -0.173 1.331
H 0.161 -2.020 1.148
C 0.439 0.727 -0.757
H -0.011 1.525 -0.180
H -2.134 -2.086 1.150
H 2.282 -0.702 1.634
SMILES: NC(=O)[C@@H]1C[N@]1C1CC1